## Computed proton affinity by substituent (gas phase, 298.15 K, from a machine-learned potential, ±1.8 kJ/mol)

| substituent | molecule | product | proton affinity (kJ/mol) |
| --- | --- | --- | --- |
| 4-cyanophenyl | N#Cc1ccc(CC(=O)OO)cc1 | N#Cc1ccc(CC(=[OH+])OO)cc1 | 778.5 |
| mercapto | O=C(CS)OO | OOC(=[OH+])CS | 781.2 |
| methyl | CCC(=O)OO | CCC(=[OH+])OO | 782.0 |
| phenoxy | O=C(COc1ccccc1)OO | OOC(=[OH+])COc1ccccc1 | 798.9 |
| tert-butyl | CC(C)(C)CC(=O)OO | CC(C)(C)CC(=[OH+])OO | 806.1 |
| propargyl | C#CCCC(=O)OO | C#CCCC(=[OH+])OO | 809.4 |
| oxiranyl | O=C(CC1CO1)OO | OOC(=[OH+])CC1CO1 | 816.7 |
| 4-methylphenyl | Cc1ccc(CC(=O)OO)cc1 | Cc1ccc(CC(=[OH+])OO)cc1 | 818.0 |
| 4-methoxyphenyl | COc1ccc(CC(=O)OO)cc1 | COc1ccc(CC(=[OH+])OO)cc1 | 822.1 |
| hydroxymethyl | O=C(CCO)OO | OCCC(=[OH+])OO | 824.0 |
| trimethylsilyl | C[Si](C)(C)CC(=O)OO | C[Si](C)(C)CC(=[OH+])OO | 832.0 |
| 2-hydroxyethyl | O=C(CCCO)OO | OCCCC(=[OH+])OO | 860.5 |